Conformers, calculated (isolated molecules, atoms numbered as in the SMILES, hydrogens last, ±0.1 kcal/mol):

Br[C@H]1CCN1

| conformer | shape | ΔE (kcal/mol) |
| --- | --- | --- |
| 1 | differs in other angles | 0.00 |
| 2 | differs in other angles | 2.14 |

C#C[C@H]1CCN1

| conformer | shape | ΔE (kcal/mol) |
| --- | --- | --- |
| 1 | differs in other angles | 0.00 |
| 2 | differs in other angles | 0.57 |